# Reaction enthalpies from bond strengths, computed (gas phase, 298.15 K, bond dissociation enthalpies in kJ/mol, ±1.9 kJ/mol)

N#CC1CC(Br)CO1 + hydrogen ([H][H]) -> hydrogen bromide (Br) + N#CC1CCCO1
Broken: Br-C in N#CC1CC(Br)CO1 283.0, H-H in hydrogen ([H][H]) 435.4
Formed: Br-H in hydrogen bromide (Br) 364.7, C-H in N#CC1CCCO1 411.3
ΔH = 718.4 - 776.0 = -57.6 kJ/mol